Calculated reaction thermochemistry (gas phase, 298.15 K, ±0.7 kcal/mol)

| reaction | reaction enthalpy (kcal/mol) |
| --- | --- |
| CCN1CCOC(CO)C1 → C=C1CN(CC)CCO1 + water, O | 9.1 |
| CCN1CCOC(CO)C1 + methane, C → ethane, CC + CN1CCOC(CO)C1 | 3.5 |
| CCN1CCOC(CO)C1 → CCN1CCOC(C=O)C1 + hydrogen, [H][H] | 20.3 |
| CCN1CCOC(CO)C1 + chlorine, ClCl → CCN1CCOC(Cl)(CO)C1 + hydrogen chloride, Cl | -34.0 |
| CCN1CCOC(CO)C1 + chlorine, ClCl → CC(Cl)N1CCOC(CO)C1 + hydrogen chloride, Cl | -35.8 |
| CSc1cocc1C1CC1 + hydrogen, [H][H] → CSc1cocc1C(C)C | -36.8 |
| CSc1cocc1C1CC1 + chlorine, ClCl → CSc1cocc1C1(Cl)CC1 + hydrogen chloride, Cl | -28.4 |
| CSc1cocc1C1CC1 + hydrogen, [H][H] → CCCc1cocc1SC | -35.9 |
| CSc1cocc1C1CC1 + chlorine, ClCl → ClCSc1cocc1C1CC1 + hydrogen chloride, Cl | -27.6 |
| CSc1cocc1C1CC1 + nitric acid, O[N+](=O)[O-] → CSc1coc([N+](=O)[O-])c1C1CC1 + water, O | -24.5 |
| CSc1cocc1C1CC1 + chlorine, ClCl → CSc1coc(Cl)c1C1CC1 + hydrogen chloride, Cl | -26.6 |
| CSc1cocc1C1CC1 + hydrogen peroxide, OO → CS(=O)c1cocc1C1CC1 + water, O | -48.9 |
| CSc1cocc1C1CC1 + chlorine, ClCl → CSc1c(C2CC2)coc1Cl + hydrogen chloride, Cl | -26.7 |
| CSC1CCN(S)C1 + chlorine, ClCl → SN1CCC(SCCl)C1 + hydrogen chloride, Cl | -27.3 |
| CSC1CCN(S)C1 + chlorine, ClCl → CSC1CC(Cl)N(S)C1 + hydrogen chloride, Cl | -35.1 |
| CSC1CCN(S)C1 + hydrogen peroxide, OO → CS(=O)C1CCN(S)C1 + water, O | -53.2 |